## (CdSe)15 clusters by shape (±1.7 kJ/mol), computed

| shape | neighbours per atom | length × width × height (Å) | energy above the lowest of the shapes tried (kJ/mol) |
| --- | --- | --- | --- |
| stack of 5 rings of 6 atoms | 3.6 | 11.0 × 5.8 × 5.0 | 0 |
| stack of 3 rings of 10 atoms | 3.3 | 8.7 × 8.5 × 5.7 | 209 |

Lowest (Å):
Cd 2.031 0.012 0.102
Se 1.409 2.462 -0.122
Cd -1.021 1.763 0.108
Se -2.831 -0.002 -0.121
Cd -1.010 -1.756 0.103
Se 1.423 -2.442 -0.128
Se 2.867 0.011 2.700
Cd 1.176 2.049 2.628
Se -1.436 2.480 2.706
Cd -2.356 -0.002 2.629
Se -1.422 -2.480 2.701
Cd 1.188 -2.036 2.623
Cd 2.215 0.005 5.372
Se 1.443 2.506 5.377
Cd -1.105 1.910 5.379
Se -2.885 -0.007 5.378
Cd -1.096 -1.917 5.374
Se 1.456 -2.500 5.371
Se 2.872 0.004 8.044
Cd 1.183 2.043 8.126
Se -1.430 2.475 8.054
Cd -2.350 -0.007 8.128
Se -1.420 -2.484 8.047
Cd 1.192 -2.043 8.119
Cd 2.045 -0.004 10.643
Se 1.424 2.447 10.876
Cd -1.006 1.750 10.651
Se -2.818 -0.013 10.880
Cd -0.999 -1.768 10.646
Se 1.434 -2.458 10.866